Vibrations of C[C@@H](c1nn[nH]n1)C1[C@@H]2CCCCC[C@@H]12, C11H18N4, calculated (isolated molecules, harmonic):

Frequencies (harmonic, cm-1): 29, 32, 63, 95, 147, 180, 199, 230, 240, 281, 290, 325, 344, 399, 441, 451, 491, 521, 583, 599, 721, 734, 740, 777, 796, 833, 855, 860, 899, 927, 955, 989, 997, 1023, 1029, 1032, 1043, 1066, 1080, 1097, 1102, 1112, 1138, 1141, 1157, 1183, 1197, 1224, 1227, 1233, 1249, 1264, 1276, 1286, 1290, 1324, 1342, 1350, 1370, 1376, 1378, 1384, 1394, 1410, 1418, 1481, 1485, 1489, 1495, 1501, 1502, 1504, 1508, 1516, 1552, 3012, 3024, 3026, 3026, 3040, 3043, 3061, 3062, 3066, 3069, 3072, 3087, 3099, 3123, 3129, 3136, 3148, 3666
Zero-point energy: 181.8 kcal/mol
Entropy at 298.15 K (vibrations below 60 cm^-1 counted as 60): 484.9 J/(mol K)
Rotational constants (GHz): 1.287, 0.334, 0.292